Computed electron affinities of radicals (gas phase, 298.15 K, ±0.02 eV)

radical: anion; electron affinity (eV)
[CH2]C(=O)NC=CCCO: [CH2-]C(=O)NC=CCCO; 1.887
CC(=O)[N]C=CCCO: CC(=O)[N-]C=CCCO; 2.889